## Geometry and vibrations, computed (gas phase, Å, at the energy minimum)

### COC(=O)[C@@H]1CC[C@@H]2CCS[C@@H]2CC1, C11H18O2S

32
COC(=O)[C@@H]1CC[C@@H]2CCS[C@@H]2CC1
C 0.0510 2.4013 0.6023
O -0.4799 3.4830 0.0045
H 0.5452 -4.0734 -0.1095
C -0.0498 -2.0768 0.4401
H -0.1384 0.6729 2.4703
H 1.2698 4.3797 -0.6599
H -2.0854 -0.6682 -2.0605
H -1.3960 -0.3870 1.8752
H 0.7124 4.9064 0.9360
H -1.8907 1.6212 0.8208
H 0.0507 0.6649 -1.3030
H -0.7864 -2.4910 1.1367
O 1.1607 2.3887 1.0734
C 1.0215 -3.1248 0.1444
H -0.1865 5.4039 -0.5255
C 1.8159 -2.6245 -1.0576
S 0.5885 -1.8627 -2.1665
C -1.6450 -0.6198 -1.0629
C 0.5515 -0.8315 1.0925
H 1.6706 -3.2915 1.0055
C -0.9040 1.2323 0.5592
C 0.3935 4.6149 -0.0610
H -2.4796 -0.7117 -0.3611
H 2.5540 -1.8790 -0.7676
C -0.9599 0.7340 -0.8951
C -0.5016 0.1654 1.5773
H 1.2577 -0.3378 0.4227
H -1.4806 1.4851 -1.4875
H -1.3672 -2.7254 -1.1042
C -0.7476 -1.8489 -0.9057
H 1.1347 -1.1697 1.9515
H 2.3209 -3.4301 -1.5846

Harmonic vibrations (cm^-1): 31, 51, 75, 122, 151, 160, 190, 223, 240, 250, 292, 310, 324, 364, 372, 446, 474, 565, 570, 618, 664, 700, 709, 759, 791, 824, 854, 893, 898, 922, 957, 983, 992, 1014, 1023, 1054, 1064, 1070, 1082, 1122, 1158, 1168, 1175, 1186, 1201, 1210, 1220, 1241, 1256, 1260, 1277, 1302, 1311, 1345, 1349, 1353, 1363, 1378, 1393, 1401, 1410, 1414, 1479, 1484, 1488, 1492, 1496, 1496, 1506, 1509, 1512, 1788, 3014, 3020, 3033, 3039, 3042, 3046, 3048, 3053, 3064, 3068, 3068, 3088, 3092, 3094, 3100, 3127, 3146, 3178
Zero-point energy: 737 kJ/mol
Entropy at 298.15 K (vibrations below 60 cm^-1 counted as 60): 485.6 J/(mol K)
Rotational constants (GHz): 1.188, 0.352, 0.338

### COC(=O)[C@@H]1CC[C@@H]2CCS[C@H]2CC1, C11H18O2S

32
COC(=O)[C@@H]1CC[C@@H]2CCS[C@H]2CC1
O 1.5373 -3.1015 0.5968
H 2.0162 -5.0348 0.8988
C 2.4688 -4.0691 1.0917
H 2.6322 -3.9263 2.1568
S -3.0149 2.0991 0.3253
O 2.9810 -1.5121 1.2469
H -1.2589 2.3641 -2.8516
H 0.3775 -1.3198 -0.5846
H -2.0511 -0.6928 0.3692
H 2.4959 0.3391 -0.4264
H -3.4114 3.3816 -1.6624
H 0.3124 -0.2086 2.2456
C 0.8584 -0.8641 0.2850
H 0.9715 0.9174 -2.1219
C -2.9266 2.4296 -1.4593
H 1.5676 1.0726 0.8435
C 1.4758 0.4886 -0.0738
C -1.4821 -0.0619 1.0574
C 0.7069 1.2853 -1.1278
C -1.4429 2.4405 -1.7782
H 1.0524 2.3215 -1.0858
C 1.9261 -1.8232 0.7544
H 3.4193 -3.9789 0.5723
H -1.2023 0.3489 -1.4617
H -0.4076 -1.7454 1.7950
C -1.3560 1.3184 0.4191
C -0.8190 1.2748 -1.0179
C -0.1695 -0.7466 1.4246
H -1.0004 3.3747 -1.4250
H -0.7284 1.9651 1.0374
H -2.0828 0.0185 1.9653
H -3.4454 1.6455 -2.0088

Harmonic vibrations (cm^-1): 32, 46, 75, 93, 139, 156, 179, 209, 215, 229, 261, 312, 334, 374, 412, 450, 460, 493, 509, 538, 708, 717, 757, 774, 777, 835, 869, 879, 904, 945, 955, 970, 996, 1029, 1040, 1051, 1057, 1082, 1113, 1126, 1157, 1166, 1184, 1186, 1192, 1210, 1224, 1238, 1259, 1281, 1290, 1303, 1314, 1325, 1338, 1365, 1368, 1383, 1390, 1393, 1399, 1424, 1479, 1484, 1486, 1493, 1496, 1496, 1501, 1509, 1512, 1791, 3002, 3023, 3027, 3027, 3034, 3040, 3044, 3052, 3060, 3064, 3066, 3075, 3084, 3087, 3097, 3124, 3146, 3178
Zero-point energy: 735 kJ/mol
Entropy at 298.15 K (vibrations below 60 cm^-1 counted as 60): 492.9 J/(mol K)
Rotational constants (GHz): 1.538, 0.287, 0.264

### COC(=O)[C@@H]1CC[C@H]2CCS[C@@H]2CC1, C11H18O2S

32
COC(=O)[C@@H]1CC[C@H]2CCS[C@@H]2CC1
H 0.6328 1.7212 -2.3364
H 2.7678 -1.0183 0.0999
C 0.0546 0.3432 1.6697
H -1.2932 1.9777 1.3972
C -0.0218 -2.0340 2.8906
H -3.6636 1.0181 -3.0211
H -3.2958 -0.3577 -1.9431
H -2.7076 -0.3703 -3.6132
H 2.4513 0.5798 0.7231
H -0.6468 2.7339 -0.7285
H 0.2020 -2.3533 3.9054
C 0.8145 -0.7781 0.9633
C -2.9321 0.2626 -2.7587
H 1.6104 -0.6821 -1.9011
H 2.5487 0.7698 -1.6322
H 0.7861 0.9730 2.1853
C 0.4307 1.0504 -1.4976
C 1.2299 -1.7322 2.0770
H 0.1248 -1.3054 0.2966
O -1.7641 0.9825 -2.3499
S -0.9688 -0.4748 2.9446
H -0.6271 -2.7981 2.4064
H -1.5993 0.6206 0.3416
C -0.0160 1.9434 -0.3237
C 1.9999 -0.2438 0.1618
C -0.8002 1.2261 0.7773
O -0.7841 -0.9991 -1.9910
H 1.6709 -2.6469 1.6783
C -0.7384 0.2051 -1.9615
H 0.8660 2.4290 0.1010
H 1.9776 -1.2445 2.7083
C 1.6908 0.2020 -1.2691

Harmonic vibrations (cm^-1): 41, 64, 71, 111, 127, 167, 198, 208, 235, 254, 304, 326, 341, 349, 387, 442, 463, 493, 526, 598, 621, 704, 738, 797, 801, 840, 843, 869, 904, 928, 949, 962, 997, 1029, 1038, 1051, 1070, 1082, 1113, 1140, 1155, 1164, 1186, 1188, 1204, 1213, 1221, 1234, 1259, 1278, 1289, 1293, 1309, 1324, 1348, 1370, 1375, 1383, 1398, 1402, 1409, 1413, 1478, 1485, 1489, 1490, 1496, 1498, 1503, 1505, 1509, 1788, 3011, 3017, 3027, 3032, 3035, 3041, 3044, 3053, 3061, 3063, 3066, 3077, 3088, 3096, 3098, 3125, 3144, 3178
Zero-point energy: 736 kJ/mol
Entropy at 298.15 K (vibrations below 60 cm^-1 counted as 60): 487.4 J/(mol K)
Rotational constants (GHz): 0.969, 0.423, 0.378

### COC(=O)[C@@H]1CC[C@H]2CCS[C@H]2CC1, C11H18O2S

32
COC(=O)[C@@H]1CC[C@H]2CCS[C@H]2CC1
O -2.0139 2.8270 0.1277
C 0.4700 0.9794 1.0239
C -0.5610 4.9886 -0.0820
C 0.8726 -4.0914 0.4431
C -0.1643 1.3412 -0.3252
C -0.2675 -2.0561 -0.2687
H -1.6648 0.7522 -1.7192
H 1.7762 -0.3956 1.9950
C -0.8518 2.6732 -0.1526
H 0.3334 -3.6558 -1.6161
C 0.2267 -1.5596 1.1025
H -0.9279 5.0650 0.9379
O 0.0085 3.6953 -0.3097
H 1.8986 -0.4723 0.2558
C 0.7016 -3.1412 -0.7268
H 1.6634 -2.6852 -0.9747
H 0.0092 -4.7468 0.5479
H -1.2388 -2.5313 -0.0973
C -1.1434 0.3048 -0.8720
H 0.6407 1.4823 -1.0508
C 1.1852 -0.3694 1.0783
H -0.6297 -1.2887 1.7216
H 0.2423 5.6952 -0.2543
S 1.0132 -3.0129 1.8986
H 1.7711 -4.7000 0.3722
H -1.0108 -1.4192 -2.1529
C -0.4450 -0.9752 -1.3318
H 0.5328 -0.7166 -1.7494
H -1.9109 0.0885 -0.1261
H -0.3114 0.9907 1.7902
H -1.3838 5.1662 -0.7688
H 1.1792 1.7675 1.2834

Harmonic vibrations (cm^-1): 18, 50, 62, 102, 149, 166, 193, 208, 231, 240, 254, 302, 318, 351, 404, 448, 477, 488, 516, 556, 711, 719, 746, 764, 781, 839, 852, 896, 906, 918, 963, 978, 1000, 1029, 1041, 1049, 1070, 1076, 1092, 1122, 1154, 1156, 1185, 1189, 1196, 1218, 1221, 1233, 1251, 1274, 1292, 1308, 1314, 1335, 1352, 1359, 1371, 1378, 1391, 1395, 1402, 1419, 1479, 1484, 1485, 1491, 1496, 1500, 1501, 1505, 1508, 1791, 3013, 3019, 3021, 3031, 3034, 3042, 3047, 3056, 3060, 3067, 3070, 3077, 3080, 3087, 3089, 3123, 3149, 3180
Zero-point energy: 735 kJ/mol
Entropy at 298.15 K (vibrations below 60 cm^-1 counted as 60): 492.2 J/(mol K)
Rotational constants (GHz): 1.664, 0.278, 0.257

### O=C(O)[C@@H]1C=C(CCl)C1, C6H7ClO2

16
O=C(O)[C@@H]1C=C(CCl)C1
C 0.4540 -0.9180 0.2372
C -0.6520 -0.5289 -0.7349
H -3.3836 -1.8722 0.1694
H -0.6224 -1.0529 -1.6892
O -2.6379 0.2601 0.3929
C -0.0155 0.8908 -0.7236
H 2.6668 0.1878 1.5592
O -2.5194 -1.8793 -0.2609
C 0.9910 0.3098 0.2471
C -2.0299 -0.6257 -0.1473
H 1.8531 1.7678 1.5418
H 0.3962 1.2021 -1.6820
C 2.1483 0.9128 0.9396
H 0.6861 -1.8518 0.7282
Cl 3.3349 1.5359 -0.2546
H -0.6697 1.6617 -0.3227

Harmonic vibrations (cm^-1): 34, 48, 74, 142, 214, 304, 365, 424, 461, 593, 626, 667, 736, 766, 791, 867, 912, 951, 972, 1010, 1038, 1117, 1152, 1164, 1191, 1228, 1234, 1286, 1303, 1329, 1408, 1476, 1484, 1682, 1815, 3075, 3090, 3092, 3138, 3154, 3210, 3771
Zero-point energy: 319 kJ/mol
Entropy at 298.15 K (vibrations below 60 cm^-1 counted as 60): 399.8 J/(mol K)
Rotational constants (GHz): 4.661, 0.562, 0.547